A relaxed molecule: calculated positions (Å); atoms in no particular order

atom x y z
H1 -0.878 -1.594 -0.590
N2 -1.952 0.664 0.320
C3 -0.529 0.834 0.735
H4 -0.066 -1.416 -2.934
C5 -0.263 0.271 2.127
C6 0.501 -0.922 -2.150
O7 -2.635 0.066 1.114
H8 -0.964 0.680 2.852
C9 0.353 0.204 -0.333
H10 -0.901 0.757 -2.041
H11 1.565 -1.037 -2.349
H12 0.797 -2.014 -0.181
N13 2.184 0.841 2.858
H14 -0.397 -0.811 2.126
H15 -0.382 1.918 0.719
H16 0.768 1.330 -2.248
C17 0.164 -1.290 -0.688
H18 1.392 0.388 -0.058
C19 1.100 0.581 2.552
C20 0.143 0.546 -1.826

Bonds of each atom but hydrogen, with their lengths:
N2: C3 1.492, O7 1.206
C3: N2 1.492, C5 1.525, C9 1.522, H15 1.094
C5: C3 1.525, H8 1.088, H14 1.090, C19 1.461
C6: H4 1.086, H11 1.089, C17 1.545, C20 1.545
O7: N2 1.206
C9: C3 1.522, C17 1.547, H18 1.090, C20 1.546
N13: C19 1.156
C17: H1 1.090, C6 1.545, C9 1.547, H12 1.087
C19: C5 1.461, N13 1.156
C20: C6 1.545, C9 1.546, H10 1.087, H16 1.088

Double bond: N2=O7
Triple bond: N13#C19

C3 [C@H]: H15, N2, C9 anticlockwise seen from C5

SMILES: N#CC[C@H](N=O)C1CCC1

Atoms in the order of the SMILES: N13, C19, C5, C3, N2, O7, C9, C17, C6, C20